# Calculated electron affinities of radicals (isolated molecules, 298.15 K, ±0.7 kcal/mol)

radical: anion, electron affinity (kcal/mol)
- [CH2]C(=O)NC1(C(=O)Nc2cccc(C)c2)CCNC(F)C1: [CH2-]C(=O)NC1(C(=O)Nc2cccc(C)c2)CCNC(F)C1, 54.2